Isomers (calculated, gas phase, 298.15 K)

**C14H25NOS (±1.1 kJ/mol)**

isomer                                        enthalpy above the lowest of these (kJ/mol)
C1CCS[C@@H](O[C@H]2CCC[C@@H]3CCC[C@H]32)NC1   7.6
C1CCS[C@@H](O[C@@H]2CCC[C@@H]3CCC[C@H]32)NC1  3.4
C1CCS[C@@H](O[C@@H]2CCC[C@H]3CCC[C@@H]32)NC1  0.0
C1CCS[C@@H](O[C@H]2CCC[C@@H]3CCC[C@@H]32)NC1  0.9

**C6H9BrO (±1.5 kJ/mol)**

isomer                    enthalpy above the lowest of these (kJ/mol)
CC(=O)C[C@@H]1C[C@@H]1Br  29.8
C=C[C@@H]1CO[C@@H](Br)C1  23.0
O=C(Br)CC1CCC1            0.0
C=C(/C=C/Br)COC           106.6
C=CC/C=C(\O)CBr           49.9

**C2H3BrFN (±0.6 kJ/mol)**

isomer     enthalpy above the lowest of these (kJ/mol)
FC/N=C/Br  3.9
FC/N=C\Br  0.0

**C11H17F (±0.9 kJ/mol)**

isomer                       enthalpy above the lowest of these (kJ/mol)
FC[C@@H]1C=CCC[C@@H]1C1CCC1  0.0
FC[C@@H]1C=CCC[C@H]1C1CCC1   0.0

**C6H11FO2 (±1.7 kJ/mol)**

isomer                     enthalpy above the lowest of these (kJ/mol)
C=C(C)C[C@@H](O)[C@H](O)F  47.3
CO[C@@H](F)CCC(C)=O        31.5
COC(=O)CCCCF               0.0

**C10H10F3NO (±1 kJ/mol)**

isomer                             enthalpy above the lowest of these (kJ/mol)
FC(F)(F)O[C@@H]1CC[C@@H]1c1ccncc1  9.2
FC(F)(F)O[C@@H]1CC[C@H]1c1ccncc1   0.0

**C11H22N3OPS (±1.1 kJ/mol)**

isomer                                                    enthalpy above the lowest of these (kJ/mol)
CP(C)[C@@H]1C[C@@H](S)[C@@H]2CN(C(N)=O)C[C@H](N)[C@@H]21  3.4
CP(C)[C@@H]1C[C@@H](S)[C@H]2CN(C(N)=O)C[C@@H](N)[C@H]21   1.9
CP(C)[C@@H]1C[C@@H](S)[C@H]2CN(C(N)=O)C[C@H](N)[C@@H]21   15.4
CP(C)[C@@H]1C[C@@H](S)[C@@H]2CN(C(N)=O)C[C@@H](N)[C@H]21  0.0

**C12H9F3O2 (±3 kJ/mol)**

isomer                         enthalpy above the lowest of these (kJ/mol)
C#CCc1cc(C(F)(F)F)ccc1C(=O)OC  106.3
COc1ccc2cc(O)ccc2c1C(F)(F)F    0.0
Oc1cc(Cc2ccccc2)oc1C(F)(F)F    33.1